# Calculated geometry and vibrations (isolated molecules, Å, at the energy minimum)

## CN(C)[C@@]12CN[C@@H]1[C@@H](C=O)CC[C@@H](S(C)(=O)=O)N2, C11H21N3O3S

Harmonic vibrations (cm^-1): 44, 50, 60, 88, 99, 115, 135, 174, 193, 197, 216, 235, 240, 249, 263, 268, 299, 317, 337, 343, 354, 387, 404, 450, 466, 494, 504, 510, 548, 623, 634, 686, 744, 763, 771, 788, 810, 887, 896, 913, 941, 959, 968, 982, 987, 1006, 1039, 1042, 1061, 1068, 1082, 1104, 1122, 1123, 1158, 1166, 1174, 1185, 1194, 1203, 1228, 1251, 1260, 1267, 1289, 1312, 1321, 1338, 1340, 1349, 1366, 1375, 1384, 1390, 1403, 1408, 1431, 1442, 1455, 1468, 1472, 1479, 1488, 1494, 1500, 1507, 1519, 1520, 1535, 1778, 2895, 2964, 2966, 2994, 3011, 3040, 3052, 3058, 3063, 3083, 3083, 3087, 3095, 3097, 3114, 3123, 3136, 3165, 3186, 3516, 3542
Zero-point energy: 9.036 eV
Entropy at 298.15 K (vibrations below 60 cm^-1 counted as 60): 573.0 J/(mol K)
Rotational constants (GHz): 0.508, 0.338, 0.278

39
C11H21N3O3S
C -1.75 -1.84 -1.35
N -1.47 -1.72 0.07
C -2.66 -1.30 0.79
C -0.32 -0.90 0.38
C 0.16 -1.09 1.83
N 1.53 -1.37 1.35
C 1.05 -1.57 -0.03
C 1.99 -0.98 -1.09
C 1.44 -1.19 -2.47
O 1.31 -0.33 -3.31
C 2.53 0.43 -0.84
C 1.54 1.58 -0.84
C 0.49 1.45 0.26
S -0.32 3.05 0.46
C -1.42 2.79 1.82
O 0.67 4.01 0.85
O -1.12 3.27 -0.72
N -0.55 0.48 0.02
H -2.56 -2.55 -1.49
H -0.88 -2.21 -1.88
H -2.06 -0.89 -1.82
H -2.44 -1.21 1.85
H -3.05 -0.33 0.44
H -3.43 -2.05 0.66
H 0.08 -0.22 2.49
H -0.35 -1.94 2.29
H 1.96 -2.18 1.77
H 0.85 -2.62 -0.27
H 2.86 -1.65 -1.05
H 1.17 -2.24 -2.70
H 3.06 0.41 0.12
H 3.28 0.63 -1.61
H 1.03 1.66 -1.80
H 2.09 2.51 -0.68
H 0.97 1.25 1.22
H -0.83 2.58 2.71
H -1.95 3.74 1.94
H -2.10 1.99 1.58
H -0.85 0.56 -0.95

## CN(C)[C@@]12CN[C@@H]1[C@H](C=O)CC[C@@H](S(C)(=O)=O)N2, C11H21N3O3S

Harmonic vibrations (cm^-1): 44, 54, 65, 94, 98, 115, 128, 161, 173, 184, 207, 227, 244, 249, 258, 267, 280, 312, 331, 344, 356, 392, 417, 453, 476, 486, 506, 528, 548, 595, 629, 683, 758, 763, 788, 809, 821, 882, 893, 926, 940, 968, 971, 981, 990, 1014, 1023, 1033, 1067, 1074, 1084, 1102, 1125, 1137, 1152, 1164, 1169, 1181, 1193, 1202, 1217, 1248, 1264, 1275, 1286, 1292, 1314, 1340, 1343, 1356, 1363, 1372, 1381, 1388, 1398, 1414, 1428, 1442, 1454, 1468, 1471, 1482, 1487, 1490, 1500, 1504, 1518, 1518, 1534, 1775, 2917, 2948, 2988, 2992, 3031, 3035, 3036, 3051, 3064, 3076, 3079, 3086, 3090, 3092, 3101, 3121, 3123, 3166, 3189, 3518, 3545
Zero-point energy: 9.031 eV
Entropy at 298.15 K (vibrations below 60 cm^-1 counted as 60): 575.7 J/(mol K)
Rotational constants (GHz): 0.552, 0.304, 0.238

39
C11H21N3O3S
C -0.95 -2.97 0.38
N 0.18 -2.16 0.79
C 1.39 -2.57 0.10
C -0.08 -0.74 0.70
C -1.09 -0.23 1.74
N -0.14 0.84 2.12
C 0.97 0.12 1.46
C 1.97 1.01 0.72
C 3.00 1.54 1.69
O 2.98 1.37 2.89
C 1.37 2.22 -0.00
C 0.55 1.90 -1.25
C -0.67 1.03 -0.95
S -1.73 1.07 -2.41
C -3.15 0.14 -1.94
O -1.04 0.35 -3.45
O -2.13 2.43 -2.64
N -0.42 -0.36 -0.67
H -0.77 -4.00 0.66
H -1.15 -2.92 -0.70
H -1.85 -2.63 0.90
H 1.60 -3.61 0.35
H 1.33 -2.50 -0.99
H 2.24 -1.98 0.44
H -1.26 -0.99 2.51
H -2.05 0.13 1.37
H -0.01 0.96 3.12
H 1.52 -0.53 2.15
H 2.51 0.40 -0.01
H 3.81 2.14 1.23
H 0.75 2.77 0.71
H 2.19 2.88 -0.30
H 0.22 2.83 -1.70
H 1.17 1.38 -1.99
H -1.26 1.48 -0.15
H -3.80 0.15 -2.81
H -3.63 0.64 -1.10
H -2.84 -0.87 -1.68
H 0.27 -0.71 -1.32

## CN(C)[C@@]12CNC[C@@H](C#N)[C@@]1(Nc1ccccn1)N[C@@H](Cl)[C@H]2C=O, C16H21ClN6O

Harmonic vibrations (cm^-1): 37, 46, 63, 76, 91, 99, 113, 137, 150, 158, 178, 183, 195, 227, 236, 241, 257, 268, 283, 300, 321, 332, 363, 376, 407, 414, 426, 455, 474, 494, 510, 515, 536, 560, 580, 604, 627, 636, 665, 668, 723, 739, 749, 782, 793, 799, 854, 871, 881, 901, 925, 943, 978, 983, 1004, 1006, 1011, 1018, 1028, 1038, 1060, 1065, 1074, 1078, 1105, 1118, 1124, 1126, 1138, 1151, 1168, 1170, 1184, 1199, 1215, 1236, 1262, 1270, 1284, 1292, 1309, 1310, 1315, 1324, 1330, 1333, 1354, 1370, 1372, 1416, 1424, 1447, 1456, 1476, 1482, 1486, 1505, 1507, 1513, 1517, 1519, 1536, 1540, 1566, 1627, 1651, 1754, 2291, 2959, 3002, 3013, 3050, 3056, 3057, 3068, 3082, 3088, 3094, 3106, 3115, 3126, 3180, 3185, 3201, 3203, 3221, 3498, 3514, 3569
Zero-point energy: 10.090 eV
Entropy at 298.15 K (vibrations below 60 cm^-1 counted as 60): 632.5 J/(mol K)
Rotational constants (GHz): 0.342, 0.191, 0.170

45
C16H21ClN6O
C -2.09 -2.42 -1.59
N -1.80 -1.33 -0.66
C -2.92 -1.18 0.26
C -0.44 -1.21 -0.13
C 0.56 -1.78 -1.12
N 0.83 -0.79 -2.18
C -0.22 0.20 -2.46
C -0.52 1.08 -1.21
C -1.92 1.49 -1.21
N -3.01 1.87 -1.26
C -0.09 0.30 0.05
N 1.37 0.44 0.22
C 1.94 1.67 0.55
C 3.31 1.85 0.31
C 3.89 3.05 0.65
C 3.10 4.05 1.23
C 1.76 3.78 1.43
N 1.18 2.62 1.09
N -0.78 0.63 1.28
C -0.50 -0.43 2.21
Cl -1.84 -0.59 3.41
C -0.23 -1.68 1.34
C -0.91 -2.98 1.68
O -0.83 -3.94 0.94
H -1.48 -2.36 -2.49
H -1.97 -3.42 -1.16
H -3.12 -2.30 -1.91
H -3.83 -1.04 -0.33
H -2.80 -0.31 0.89
H -3.07 -2.07 0.90
H 0.23 -2.75 -1.50
H 1.50 -1.97 -0.59
H 1.10 -1.25 -3.04
H 0.15 0.84 -3.26
H -1.16 -0.25 -2.79
H 0.08 1.99 -1.25
H 1.85 0.04 -0.58
H 3.89 1.06 -0.14
H 4.94 3.22 0.47
H 3.52 5.00 1.52
H 1.11 4.52 1.87
H -0.50 1.54 1.62
H 0.36 -0.22 2.85
H 0.83 -1.90 1.45
H -1.45 -3.05 2.64